# Computed conformers (gas phase, atoms numbered as in the SMILES, hydrogens last, from a machine-learned potential, ±0.4 kJ/mol)

## NC[C@@H](NC(=O)c1ccccc1)C(N)=O

conformer  shape                                                                                                                                                      relative energy (kJ/mol)
1          H16-N1-C2-C3 -75°; N1-C2-C3-N4 -51°; C2-C3-N4-C5 -156°; C3-N4-C5-O6 -4°; N4-C5-C7-C8 -21°; hydrogen bond N14-H···O6 1.97 Å                                 0.0
2          H16-N1-C2-C3 -75°; N1-C2-C3-N4 -50°; C2-C3-N4-C5 -155°; C3-N4-C5-O6 -1°; N4-C5-C7-C8 20°; hydrogen bond N14-H···O6 2.00 Å                                  0.7
3          H16-N1-C2-C3 -74°; N1-C2-C3-N4 164°; C2-C3-N4-C5 -79°; C3-N4-C5-O6 8°; N4-C5-C7-C8 163°; hydrogen bond N4-H···O15 2.09 Å; hydrogen bond N14-H···N1 2.07 Å  5.2
4          H16-N1-C2-C3 61°; N1-C2-C3-N4 177°; C2-C3-N4-C5 -153°; C3-N4-C5-O6 -4°; N4-C5-C7-C8 24°; hydrogen bond N14-H···O6 2.03 Å                                   18.5
5          H16-N1-C2-C3 48°; N1-C2-C3-N4 53°; C2-C3-N4-C5 -98°; C3-N4-C5-O6 9°; N4-C5-C7-C8 164°                                                                      23.1

## CC(C)CC(=O)[C@@H](O)C(F)(F)F

conformer  shape                                                                                                                       relative energy (kJ/mol)
1          C1-C2-C4-C5 -169°; C2-C4-C5-O6 21°; C4-C5-C7-O8 179°; C5-C7-O8-H23 4°; C5-C7-C9-F10 68°; hydrogen bond O8-H···O6 1.94 Å     0.0
2          C1-C2-C4-C5 -68°; C2-C4-C5-O6 -20°; C4-C5-C7-O8 165°; C5-C7-O8-H23 14°; C5-C7-C9-F10 -173°; hydrogen bond O8-H···O6 1.97 Å  1.1
3          C1-C2-C4-C5 -67°; C2-C4-C5-O6 -31°; C4-C5-C7-O8 163°; C5-C7-O8-H23 15°; C5-C7-C9-F10 66°; hydrogen bond O8-H···O6 1.98 Å    1.1
4          C1-C2-C4-C5 -57°; C2-C4-C5-O6 122°; C4-C5-C7-O8 176°; C5-C7-O8-H23 6°; C5-C7-C9-F10 -172°; hydrogen bond O8-H···O6 1.93 Å   1.1
5          C1-C2-C4-C5 58°; C2-C4-C5-O6 18°; C4-C5-C7-O8 179°; C5-C7-O8-H23 4°; C5-C7-C9-F10 -172°; hydrogen bond O8-H···O6 1.93 Å     6.7

## CC(C)(C)CC#CCC(N)=O

conformer  shape                                                   relative energy (kJ/mol)
1          C1-C2-C5-C6 -178°; C7-C8-C9-N10 -2°; C8-C9-N10-H25 5°   0.0
2          C1-C2-C5-C6 -179°; C7-C8-C9-N10 5°; C8-C9-N10-H25 179°  0.0
3          C1-C2-C5-C6 -61°; C7-C8-C9-N10 0°; C8-C9-N10-H25 1°     0.7
4          C1-C2-C5-C6 -60°; C7-C8-C9-N10 1°; C8-C9-N10-H25 0°     0.9

## C=C[C@@H](N/C=C\c1ccc(C#N)cc1)C(=O)OC

conformer  shape                                                                                        relative energy (kJ/mol)
1          C1-C2-C3-N4 -5°; C2-C3-N4-C5 -81°; C3-N4-C5-C6 -164°; C5-C6-C7-C8 154°; C2-C3-C15-O16 -123°  0.0
2          C1-C2-C3-N4 124°; C2-C3-N4-C5 -57°; C3-N4-C5-C6 161°; C5-C6-C7-C8 28°; C2-C3-C15-O16 -97°    2.4
3          C1-C2-C3-N4 124°; C2-C3-N4-C5 -64°; C3-N4-C5-C6 158°; C5-C6-C7-C8 31°; C2-C3-C15-O16 98°     8.5
4          C1-C2-C3-N4 16°; C2-C3-N4-C5 70°; C3-N4-C5-C6 157°; C5-C6-C7-C8 30°; C2-C3-C15-O16 18°       10.7
5          C1-C2-C3-N4 17°; C2-C3-N4-C5 -163°; C3-N4-C5-C6 -156°; C5-C6-C7-C8 -31°; C2-C3-C15-O16 -34°  11.3

## CC(=O)O[C@@H]1C[C@@H]([N+](=O)[O-])CC[C@@H]1O

conformer  shape                                                                                                                                                                       relative energy (kJ/mol)
1          C1-C2-O4-C5 178°; C2-O4-C5-C6 -149°; C6-C7-N8-O9 -122°; C12-C13-O14-H27 -155°; O4 on C5 axial; N8 on C7 equatorial; O14 on C13 equatorial; hydrogen bond O14-H···O3 2.12 Å  0.0
2          C1-C2-O4-C5 178°; C2-O4-C5-C6 -153°; C6-C7-N8-O9 2°; C12-C13-O14-H27 -173°; O4 on C5 equatorial; N8 on C7 axial; O14 on C13 axial                                           2.9
3          C1-C2-O4-C5 -179°; C2-O4-C5-C6 -81°; C6-C7-N8-O9 20°; C12-C13-O14-H27 -175°; O4 on C5 equatorial; N8 on C7 axial; O14 on C13 axial                                          3.0
4          C1-C2-O4-C5 -179°; C2-O4-C5-C6 -82°; C6-C7-N8-O9 60°; C12-C13-O14-H27 -69°; O4 on C5 axial; N8 on C7 equatorial; O14 on C13 equatorial                                      3.4
5          C1-C2-O4-C5 -179°; C2-O4-C5-C6 -88°; C6-C7-N8-O9 60°; C12-C13-O14-H27 177°; O4 on C5 axial; N8 on C7 equatorial; O14 on C13 equatorial                                      9.7

## CC(=O)O[C@@H]1C[C@H]([N+](=O)[O-])CC[C@@H]1O

conformer  shape                                                                                                                                                                relative energy (kJ/mol)
1          C1-C2-O4-C5 175°; C2-O4-C5-C6 -78°; C6-C7-N8-O9 48°; C12-C13-O14-H27 -67°; O4 on C5 axial; N8 on C7 axial; O14 on C13 equatorial                                     0.0
2          C1-C2-O4-C5 179°; C2-O4-C5-C6 -83°; C6-C7-N8-O9 -56°; C12-C13-O14-H27 -176°; O4 on C5 equatorial; N8 on C7 equatorial; O14 on C13 axial                              2.2
3          C1-C2-O4-C5 179°; C2-O4-C5-C6 -150°; C6-C7-N8-O9 53°; C12-C13-O14-H27 -149°; O4 on C5 axial; N8 on C7 axial; O14 on C13 equatorial; hydrogen bond O14-H···O3 2.09 Å  3.5
4          C1-C2-O4-C5 179°; C2-O4-C5-C6 -152°; C6-C7-N8-O9 -60°; C12-C13-O14-H27 -172°; O4 on C5 equatorial; N8 on C7 equatorial; O14 on C13 axial                             4.1
5          C1-C2-O4-C5 -180°; C2-O4-C5-C6 -160°; C6-C7-N8-O9 -63°; C12-C13-O14-H27 73°; O4 on C5 equatorial; N8 on C7 equatorial; O14 on C13 axial                              11.4